**Calculated proton affinities (isolated molecules, 298.15 K, ±2 kJ/mol)**

O=C(O)c1cccc(C(=O)CC2CC2)c1:

ion formed,atom,proton affinity (kJ/mol)
O=C(O)c1cccc(C(=[OH+])CC2CC2)c1,O,878
O=C(CC1CC1)c1cccc(C(O)=[OH+])c1,O,823

NC(=O)CC=Cc1cccc(Br)c1:

ion formed,atom,proton affinity (kJ/mol)
NC(=[OH+])CC=Cc1cccc(Br)c1,O,890

CN(C)c1nc([N+](=O)[O-])c[nH]1:

ion formed,atom,proton affinity (kJ/mol)
CN(C)c1[nH]cc([N+](=O)[O-])[nH+]1,N,933
C[NH+](C)c1nc([N+](=O)[O-])c[nH]1,N,851